**Computed bond dissociation enthalpies (isolated molecules, 298.15 K, from a machine-learned potential, ±0.5 kcal/mol)**

**C=CC1CCCC1CO**

{"bond": "C-C", "radicals_formed": "vinyl radical ([CH]=C) + OCC1[CH]CCC1", "bond_dissociation_enthalpy_kcal_per_mol": 98.7}
{"bond": "C-C", "radicals_formed": "C=CC1[CH]CCC1 + [CH2]O", "bond_dissociation_enthalpy_kcal_per_mol": 84.6}
{"bond": "C-O", "radicals_formed": "[CH2]C1CCCC1C=C + hydroxyl radical ([OH])", "bond_dissociation_enthalpy_kcal_per_mol": 95.0}
{"bond": "C-H", "radicals_formed": "[CH]=CC1CCCC1CO + hydrogen atom ([H])", "bond_dissociation_enthalpy_kcal_per_mol": 111.1}
{"bond": "C-H", "radicals_formed": "C=[C]C1CCCC1CO + hydrogen atom ([H])", "bond_dissociation_enthalpy_kcal_per_mol": 108.6}
{"bond": "C-H", "radicals_formed": "C=C[C]1CCCC1CO + hydrogen atom ([H])", "bond_dissociation_enthalpy_kcal_per_mol": 82.1}
{"bond": "C-H", "radicals_formed": "C=CC1[CH]CCC1CO + hydrogen atom ([H])", "bond_dissociation_enthalpy_kcal_per_mol": 97.6}
{"bond": "C-H", "radicals_formed": "C=CC1C[CH]CC1CO + hydrogen atom ([H])", "bond_dissociation_enthalpy_kcal_per_mol": 97.2}
{"bond": "C-H", "radicals_formed": "C=CC1CC[CH]C1CO + hydrogen atom ([H])", "bond_dissociation_enthalpy_kcal_per_mol": 96.6}
{"bond": "C-H", "radicals_formed": "C=CC1CCC[C]1CO + hydrogen atom ([H])", "bond_dissociation_enthalpy_kcal_per_mol": 96.6}
{"bond": "C-H", "radicals_formed": "C=CC1CCCC1[CH]O + hydrogen atom ([H])", "bond_dissociation_enthalpy_kcal_per_mol": 95.2}
{"bond": "O-H", "radicals_formed": "C=CC1CCCC1C[O] + hydrogen atom ([H])", "bond_dissociation_enthalpy_kcal_per_mol": 105.3}

**C=CC1CCCC1O**

{"bond": "C-C", "radicals_formed": "vinyl radical ([CH]=C) + OC1[CH]CCC1", "bond_dissociation_enthalpy_kcal_per_mol": 98.6}
{"bond": "C-O", "radicals_formed": "C=CC1[CH]CCC1 + hydroxyl radical ([OH])", "bond_dissociation_enthalpy_kcal_per_mol": 93.9}
{"bond": "C-H", "radicals_formed": "[CH]=CC1CCCC1O + hydrogen atom ([H])", "bond_dissociation_enthalpy_kcal_per_mol": 111.5}
{"bond": "C-H", "radicals_formed": "C=[C]C1CCCC1O + hydrogen atom ([H])", "bond_dissociation_enthalpy_kcal_per_mol": 107.2}
{"bond": "C-H", "radicals_formed": "C=C[C]1CCCC1O + hydrogen atom ([H])", "bond_dissociation_enthalpy_kcal_per_mol": 83.2}
{"bond": "C-H", "radicals_formed": "C=CC1[CH]CCC1O + hydrogen atom ([H])", "bond_dissociation_enthalpy_kcal_per_mol": 96.9}
{"bond": "C-H", "radicals_formed": "C=CC1C[CH]CC1O + hydrogen atom ([H])", "bond_dissociation_enthalpy_kcal_per_mol": 96.4}
{"bond": "C-H", "radicals_formed": "C=CC1CC[CH]C1O + hydrogen atom ([H])", "bond_dissociation_enthalpy_kcal_per_mol": 97.7}
{"bond": "C-H", "radicals_formed": "C=CC1CCC[C]1O + hydrogen atom ([H])", "bond_dissociation_enthalpy_kcal_per_mol": 92.9}
{"bond": "O-H", "radicals_formed": "C=CC1CCCC1[O] + hydrogen atom ([H])", "bond_dissociation_enthalpy_kcal_per_mol": 105.3}

**C=CC1CCCC1OC**

{"bond": "C-C", "radicals_formed": "vinyl radical ([CH]=C) + COC1[CH]CCC1", "bond_dissociation_enthalpy_kcal_per_mol": 98.5}
{"bond": "C-O", "radicals_formed": "C=CC1[CH]CCC1 + methoxy radical (C[O])", "bond_dissociation_enthalpy_kcal_per_mol": 84.1}
{"bond": "C-O", "radicals_formed": "C=CC1CCCC1[O] + methyl radical ([CH3])", "bond_dissociation_enthalpy_kcal_per_mol": 82.7}
{"bond": "C-H", "radicals_formed": "[CH]=CC1CCCC1OC + hydrogen atom ([H])", "bond_dissociation_enthalpy_kcal_per_mol": 111.2}
{"bond": "C-H", "radicals_formed": "C=[C]C1CCCC1OC + hydrogen atom ([H])", "bond_dissociation_enthalpy_kcal_per_mol": 107.7}
{"bond": "C-H", "radicals_formed": "C=C[C]1CCCC1OC + hydrogen atom ([H])", "bond_dissociation_enthalpy_kcal_per_mol": 83.4}
{"bond": "C-H", "radicals_formed": "C=CC1[CH]CCC1OC + hydrogen atom ([H])", "bond_dissociation_enthalpy_kcal_per_mol": 97.5}
{"bond": "C-H", "radicals_formed": "C=CC1C[CH]CC1OC + hydrogen atom ([H])", "bond_dissociation_enthalpy_kcal_per_mol": 96.9}
{"bond": "C-H", "radicals_formed": "C=CC1CC[CH]C1OC + hydrogen atom ([H])", "bond_dissociation_enthalpy_kcal_per_mol": 97.5}
{"bond": "C-H", "radicals_formed": "C=CC1CCC[C]1OC + hydrogen atom ([H])", "bond_dissociation_enthalpy_kcal_per_mol": 94.4}
{"bond": "C-H", "radicals_formed": "[CH2]OC1CCCC1C=C + hydrogen atom ([H])", "bond_dissociation_enthalpy_kcal_per_mol": 95.5}